# Computed reaction enthalpies from bond strengths (gas phase, 298.15 K, bond dissociation enthalpies in kJ/mol, ±2 kJ/mol)

CCc1cc(N)on1 + S -> NS + CCc1ccon1; broken N-C in CCc1cc(N)on1 468, S-H in S 380; formed N-S in NS 279, C-H in CCc1ccon1 494; ΔH 848 - 773 = 75 kJ/mol